# Calculated tautomers (isolated molecules, 298.15 K, ±0.5 kcal/mol)

tautomer A	tautomer B	ΔH (A to B) (kcal/mol)	ΔG (A to B) (kcal/mol)	B at equilibrium (%)
CC(=O)Oc1coc(C=O)n1	C=C(O)Oc1coc(C=O)n1	26.8	27.4	<1